Enthalpies of isomers, computed (gas phase, 298.15 K)

C10H16BN3O4S (±3 kJ/mol)

| isomer | ΔH relative to the lowest isomer listed (kJ/mol) |
| --- | --- |
| C[C@H](OC(=O)[C@H]1CCN[C@H](B(O)O)C1)c1ncsn1 | 0.0 |
| C[C@H]([C@H]1CCCCS1)[C@@H](B(O)O)C(=O)c1nnon1 | 275.4 |

C10H15N (±0.9 kJ/mol)

| isomer | ΔH relative to the lowest isomer listed (kJ/mol) |
| --- | --- |
| C#CCC/C(=N/C)C1CCC1 | 0.0 |
| C#CCC/C(=N\C)C1CCC1 | 1.8 |